**Enthalpies of homolysis (computed, gas phase, 298.15 K, machine-learned potential, ±2 kJ/mol)**

C=CC(OCC=CC(C)(C)C)[Si](C)(C)C

| bond | radicals formed | enthalpy of homolysis (kJ/mol) |
| --- | --- | --- |
| C-H | [CH]=CC(OCC=CC(C)(C)C)[Si](C)(C)C + hydrogen atom ([H]) | 468.5 |
| C-H | C=CC(OC[C]=CC(C)(C)C)[Si](C)(C)C + hydrogen atom ([H]) | 456.6 |
| C-H | C=CC(OCC=[C]C(C)(C)C)[Si](C)(C)C + hydrogen atom ([H]) | 452.8 |
| C-H | C=[C]C(OCC=CC(C)(C)C)[Si](C)(C)C + hydrogen atom ([H]) | 450.6 |
| C-H | [CH2]C(C)(C)C=CCOC(C=C)[Si](C)(C)C + hydrogen atom ([H]) | 430.2 |
| C-H | [CH2][Si](C)(C)C(C=C)OCC=CC(C)(C)C + hydrogen atom ([H]) | 425.4 |
| C-C | [CH]=CCOC(C=C)[Si](C)(C)C + tert-butyl radical (C[C](C)C) | 414.0 |
| C-C | [CH2]OC(C=C)[Si](C)(C)C + [CH]=CC(C)(C)C | 410.1 |
| C-Si | C=CC(OCC=CC(C)(C)C)[Si](C)C + methyl radical ([CH3]) | 389.1 |
| C-C | vinyl radical ([CH]=C) + CC(C)(C)C=CCO[CH][Si](C)(C)C | 388.9 |
| C-H | C=C[C](OCC=CC(C)(C)C)[Si](C)(C)C + hydrogen atom ([H]) | 340.7 |
| C-H | C=CC(O[CH]C=CC(C)(C)C)[Si](C)(C)C + hydrogen atom ([H]) | 340.6 |
| C-C | C=CC(OCC=C[C](C)C)[Si](C)(C)C + methyl radical ([CH3]) | 307.1 |
| C-Si | C=C[CH]OCC=CC(C)(C)C + C[Si](C)C | 294.2 |
| C-O | C=C[CH][Si](C)(C)C + CC(C)(C)C=CC[O] | 290.0 |
| C-O | C=CC([O])[Si](C)(C)C + [CH2]C=CC(C)(C)C | 253.3 |

Cc1cnc(CN)cn1

| bond | radicals formed | enthalpy of homolysis (kJ/mol) |
| --- | --- | --- |
| C-H | Cc1[c]nc(CN)cn1 + hydrogen atom ([H]) | 446.6 |
| C-H | Cc1cnc(CN)[c]n1 + hydrogen atom ([H]) | 446.0 |
| C-C | methyl radical ([CH3]) + NCc1cn[c]cn1 | 421.2 |
| N-H | Cc1cnc(C[NH])cn1 + hydrogen atom ([H]) | 419.8 |
| C-C | Cc1cn[c]cn1 + [CH2]N | 387.7 |
| C-H | [CH2]c1cnc(CN)cn1 + hydrogen atom ([H]) | 379.2 |
| C-H | Cc1cnc([CH]N)cn1 + hydrogen atom ([H]) | 317.9 |
| C-N | [CH2]c1cnc(C)cn1 + amino radical ([NH2]) | 310.8 |